Conformers, calculated (isolated molecules, atoms numbered as in the SMILES, hydrogens last, machine-learned potential, ±0.4 kJ/mol)

**CC#C[C@H]1C=CCC[C@H]1C(C)C**

conformer: shape, relative energy (kJ/mol)
- 1: C8-C9-C10-C11 -64°, 0.0
- 2: C8-C9-C10-C11 37°, 7.6
- 3: C8-C9-C10-C11 50°, 8.0
- 4: C8-C9-C10-C11 -51°, 15.7
- 5: C8-C9-C10-C11 91°, 20.4

**CC#C[C@H]1C=CCC[C@@H]1C(C)C**

- 1: C8-C9-C10-C11 -52°, 0.0
- 2: C8-C9-C10-C11 172°, 4.4
- 3: C8-C9-C10-C11 156°, 6.9
- 4: C8-C9-C10-C11 -83°, 14.6
- 5: C8-C9-C10-C11 51°, 14.9

**CN(C)C[C@H](O)[C@H](O)[C@@H]1CO1**

- 1: C1-N2-C4-C5 -91°; N2-C4-C5-O6 66°; C4-C5-O6-H21 -94°; C4-C5-C7-O8 67°; C5-C7-O8-H23 -47°; hydrogen bond O6-H···O8 2.22 Å; hydrogen bond O8-H···N2 1.88 Å, 0.0
- 2: C1-N2-C4-C5 162°; N2-C4-C5-O6 -47°; C4-C5-O6-H21 29°; C4-C5-C7-O8 -60°; C5-C7-O8-H23 -173°; hydrogen bond O6-H···N2 2.09 Å, 5.8
- 3: C1-N2-C4-C5 68°; N2-C4-C5-O6 173°; C4-C5-O6-H21 -70°; C4-C5-C7-O8 173°; C5-C7-O8-H23 -31°; hydrogen bond O6-H···O11 2.05 Å; hydrogen bond O8-H···O6 2.10 Å, 6.5
- 4: C1-N2-C4-C5 102°; N2-C4-C5-O6 52°; C4-C5-O6-H21 -41°; C4-C5-C7-O8 -52°; C5-C7-O8-H23 -85°; hydrogen bond O6-H···N2 2.17 Å; hydrogen bond O8-H···O11 2.12 Å, 7.9
- 5: C1-N2-C4-C5 69°; N2-C4-C5-O6 175°; C4-C5-O6-H21 -173°; C4-C5-C7-O8 176°; C5-C7-O8-H23 -172°, 10.2

**CN(C)C[C@H](O)[C@@H](O)[C@H]1CO1**

- 1: C1-N2-C4-C5 152°; N2-C4-C5-O6 68°; C4-C5-O6-H21 -156°; C4-C5-C7-O8 66°; C5-C7-O8-H23 -39°; hydrogen bond O6-H···O11 1.94 Å; hydrogen bond O8-H···N2 1.87 Å, 0.0
- 2: C1-N2-C4-C5 -157°; N2-C4-C5-O6 178°; C4-C5-O6-H21 60°; C4-C5-C7-O8 -67°; C5-C7-O8-H23 47°; hydrogen bond O8-H···N2 1.91 Å, 3.0
- 3: C1-N2-C4-C5 -169°; N2-C4-C5-O6 -174°; C4-C5-O6-H21 -161°; C4-C5-C7-O8 163°; C5-C7-O8-H23 86°; hydrogen bond O6-H···O8 2.09 Å; hydrogen bond O8-H···O11 2.10 Å, 8.1
- 4: C1-N2-C4-C5 162°; N2-C4-C5-O6 -50°; C4-C5-O6-H21 32°; C4-C5-C7-O8 -61°; C5-C7-O8-H23 -180°; hydrogen bond O6-H···N2 2.13 Å, 9.7
- 5: C1-N2-C4-C5 161°; N2-C4-C5-O6 -47°; C4-C5-O6-H21 29°; C4-C5-C7-O8 166°; C5-C7-O8-H23 -46°; hydrogen bond O6-H···N2 2.06 Å; hydrogen bond O8-H···O6 2.10 Å, 10.6